**Bond lengths and angles of O=C1NC(=O)[C@H](c2cccs2)[C@@H]1Br (calculated, isolated molecules, atoms numbered as in the SMILES, hydrogens last)**

bond: length (Å)
- O1=C2: 1.200
- C2-N3: 1.383
- N3-C4: 1.386
- C4=O5: 1.200
- C4-C6: 1.530
- C6-C7: 1.490
- C7:C8: 1.366
- C8:C9: 1.422
- C9:C10: 1.364
- C10:S11: 1.711
- C6-C12: 1.538
- C12-Br13: 1.939
- C12-C2: 1.522
- S11:C7: 1.720
- N3-H14: 1.007
- C6-H15: 1.097
- C8-H16: 1.078
- C9-H17: 1.079
- C10-H18: 1.076
- C12-H19: 1.083

angle: value (degrees)
- O1-C2-N3: 126.0
- O1-C2-C12: 127.8
- N3-C2-C12: 106.1
- C2-N3-C4: 114.9
- N3-C4-O5: 125.2
- N3-C4-C6: 106.4
- O5-C4-C6: 128.3
- C4-C6-C7: 115.0
- C4-C6-C12: 103.1
- C7-C6-C12: 118.0
- C6-C7-C8: 129.0
- C6-C7-S11: 119.8
- C8-C7-S11: 111.2
- C7-C8-C9: 112.6